**Calculated conformers (gas phase, atoms numbered as in the SMILES, hydrogens last, ±0.1 kcal/mol)**

ClCSCc1ccco1

conformer: shape, ΔE (kcal/mol)
1: Cl1-C2-S3-C4 -66°; C2-S3-C4-C5 -58°; S3-C4-C5-C6 102°, 0.00
2: Cl1-C2-S3-C4 -68°; C2-S3-C4-C5 -179°; S3-C4-C5-C6 -102°, 2.29
3: Cl1-C2-S3-C4 -86°; C2-S3-C4-C5 54°; S3-C4-C5-C6 -113°, 2.45
4: Cl1-C2-S3-C4 -86°; C2-S3-C4-C5 56°; S3-C4-C5-C6 85°, 2.52
5: Cl1-C2-S3-C4 -178°; C2-S3-C4-C5 64°; S3-C4-C5-C6 -107°, 4.15

Clc1ccc(CSC[C@@H]2CO2)cc1

1: C4-C5-C6-S7 109°; C5-C6-S7-C8 -63°; C6-S7-C8-C9 -72°; S7-C8-C9-C10 149°, 0.00
2: C4-C5-C6-S7 73°; C5-C6-S7-C8 51°; C6-S7-C8-C9 74°; S7-C8-C9-C10 24°, 0.54
3: C4-C5-C6-S7 46°; C5-C6-S7-C8 59°; C6-S7-C8-C9 68°; S7-C8-C9-C10 -104°, 1.52
4: C4-C5-C6-S7 -58°; C5-C6-S7-C8 -57°; C6-S7-C8-C9 104°; S7-C8-C9-C10 -103°, 2.00
5: C4-C5-C6-S7 88°; C5-C6-S7-C8 -174°; C6-S7-C8-C9 -64°; S7-C8-C9-C10 152°, 2.21